Computed conformers (isolated molecules, atoms numbered as in the SMILES, hydrogens last, ±0.1 kcal/mol)

CN[C@]1(C(=O)N[C@@H]2NCC[C@@H]2C(=O)OC)CCOS1:

| conformer | shape | relative energy (kcal/mol) |
| --- | --- | --- |
| 1 | C1-N2-C3-C4 -64°; N2-C3-C4-O5 137°; C3-C4-N6-C7 180°; C4-N6-C7-N8 -164°; C10-C11-C12-O13 -36° | 0.00 |
| 2 | C1-N2-C3-C4 164°; N2-C3-C4-O5 -48°; C3-C4-N6-C7 -175°; C4-N6-C7-N8 -132°; C10-C11-C12-O13 -17°; hydrogen bond N2-H···O5 2.18 Å | 2.51 |
| 3 | C1-N2-C3-C4 73°; N2-C3-C4-O5 -148°; C3-C4-N6-C7 175°; C4-N6-C7-N8 -90°; C10-C11-C12-O13 -31° | 3.51 |
| 4 | C1-N2-C3-C4 -176°; N2-C3-C4-O5 -143°; C3-C4-N6-C7 -175°; C4-N6-C7-N8 -168°; C10-C11-C12-O13 -14° | 3.69 |
| 5 | C1-N2-C3-C4 174°; N2-C3-C4-O5 -153°; C3-C4-N6-C7 171°; C4-N6-C7-N8 -168°; C10-C11-C12-O13 -41° | 5.14 |

CNC1(C(=O)Nc2nnnn2C(=O)Cc2cnon2)CCCCC1:

| conformer | shape | relative energy (kcal/mol) |
| --- | --- | --- |
| 1 | C1-N2-C3-C4 -66°; N2-C3-C4-O5 -34°; C3-C4-N6-C7 175°; C4-N6-C7-N8 0°; N10-N11-C12-O13 179°; N2 on C3 axial; C4 on C3 equatorial; hydrogen bond N6-H···O13 2.01 Å | 0.00 |
| 2 | C1-N2-C3-C4 76°; N2-C3-C4-O5 -159°; C3-C4-N6-C7 169°; C4-N6-C7-N8 -135°; N10-N11-C12-O13 -137° | 0.72 |
| 3 | C1-N2-C3-C4 -52°; N2-C3-C4-O5 99°; C3-C4-N6-C7 176°; C4-N6-C7-N8 -10°; N10-N11-C12-O13 -177°; N2 on C3 equatorial; C4 on C3 axial; hydrogen bond N6-H···O13 2.01 Å | 0.78 |
| 4 | C1-N2-C3-C4 -75°; N2-C3-C4-O5 147°; C3-C4-N6-C7 178°; C4-N6-C7-N8 -133°; N10-N11-C12-O13 -151° | 1.49 |
| 5 | C1-N2-C3-C4 -170°; N2-C3-C4-O5 -159°; C3-C4-N6-C7 170°; C4-N6-C7-N8 -134°; N10-N11-C12-O13 -149° | 3.49 |